## Calculated tautomeric equilibria (isolated molecules, 298.15 K, ±1.7 kJ/mol)

{"tautomer_a": "C=CCC(=CO)C(=N)O", "tautomer_b": "C=CCC(C=O)C(N)=O", "delta_h_a_to_b_kj_per_mol": -61.4, "delta_g_a_to_b_kj_per_mol": -64.0}
{"tautomer_a": "C=CCC(=CO)C(N)=O", "tautomer_b": "C=CCC(C=O)C(N)=O", "delta_h_a_to_b_kj_per_mol": 13.6, "delta_g_a_to_b_kj_per_mol": 9.3}
{"tautomer_a": "C=CCC(C=O)=C(N)O", "tautomer_b": "C=CCC(C=O)C(N)=O", "delta_h_a_to_b_kj_per_mol": -5.6, "delta_g_a_to_b_kj_per_mol": -10.3}
{"tautomer_a": "C=CCC(C=O)C(=N)O", "tautomer_b": "C=CCC(C=O)C(N)=O", "delta_h_a_to_b_kj_per_mol": -56.9, "delta_g_a_to_b_kj_per_mol": -55.9}
{"tautomer_a": "N=C(O)N1C=CC=CC1", "tautomer_b": "NC(=O)N1C=CC=CC1", "delta_h_a_to_b_kj_per_mol": -63.8, "delta_g_a_to_b_kj_per_mol": -63.6}